Isomers of C7H12N2O3 (calculated, isolated molecules, 298.15 K, machine-learned potential, ±0.5 kcal/mol)

{"isomer": "C=CCN[C@H](NC(C)=O)C(=O)O", "enthalpy_above_the_lowest_of_these_kcal_per_mol": 0.0}
{"isomer": "CC(=O)NN[C@H](C(=O)O)C1CC1", "enthalpy_above_the_lowest_of_these_kcal_per_mol": 24.7}